Calculated bond strengths (isolated molecules, 298.15 K, from a machine-learned potential, ±0.4 kcal/mol)

N=C=NCN

bond: radicals formed; bond dissociation enthalpy (kcal/mol)
- C-N: [N]=C=N + [CH2]N; 70.3
- C-N: [CH2]N=C=N + amino radical, [NH2]; 81.7
- C-H: N=C=N[CH]N + hydrogen atom, [H]; 87.5
- N-H: [N]=C=NCN + hydrogen atom, [H]; 88.3
- N-H: [NH]CN=C=N + hydrogen atom, [H]; 102.1

N=C=NCOC(F)(F)F

- C-N: [N]=C=N + [CH2]OC(F)(F)F; 75.8
- N-H: [N]=C=NCOC(F)(F)F + hydrogen atom, [H]; 91.2
- C-O: [CH2]N=C=N + [O]C(F)(F)F; 92.1
- C-H: N=C=N[CH]OC(F)(F)F + hydrogen atom, [H]; 92.9
- C-O: N=C=NC[O] + F[C](F)F; 102.0
- C-F: N=C=NCO[C](F)F + fluorine atom, [F]; 127.9

N=C=NCS

- C-S: [CH2]N=C=N + sulfanyl radical, [SH]; 66.9
- C-N: [N]=C=N + [CH2]S; 67.6
- S-H: N=C=NC[S] + hydrogen atom, [H]; 87.0
- C-H: N=C=N[CH]S + hydrogen atom, [H]; 88.2
- N-H: [N]=C=NCS + hydrogen atom, [H]; 89.5

N=C=NC[SiH3]

- C-N: [N]=C=N + [CH2][SiH3]; 69.4
- C-Si: [CH2]N=C=N + [SiH3]; 76.5
- N-H: [N]=C=NC[SiH3] + hydrogen atom, [H]; 85.9
- C-H: N=C=N[CH][SiH3] + hydrogen atom, [H]; 90.0
- Si-H: N=C=NC[SiH2] + hydrogen atom, [H]; 92.5

N=C=NCc1ccco1

- C-N: [N]=C=N + [CH2]c1ccco1; 58.2
- C-H: N=C=N[CH]c1ccco1 + hydrogen atom, [H]; 79.9
- N-H: [N]=C=NCc1ccco1 + hydrogen atom, [H]; 89.3
- C-C: [CH2]N=C=N + [c]1ccco1; 103.9
- C-H: N=C=NCc1cc[c]o1 + hydrogen atom, [H]; 119.9
- C-H: N=C=NCc1c[c]co1 + hydrogen atom, [H]; 120.1
- C-H: N=C=NCc1[c]cco1 + hydrogen atom, [H]; 120.1

C#CCN=C=O

- C-N: C#C[CH2] + [N]=C=O; 75.8
- C-H: C#C[CH]N=C=O + hydrogen atom, [H]; 81.9
- C-C: [C]#C + [CH2]N=C=O; 114.3
- C-H: [C]#CCN=C=O + hydrogen atom, [H]; 133.9

C=C(C)CN=C=O

- C-N: [CH2]C(=C)C + [N]=C=O; 78.1
- C-H: C=C(C)[CH]N=C=O + hydrogen atom, [H]; 81.5
- C-H: [CH2]C(=C)CN=C=O + hydrogen atom, [H]; 89.2
- C-C: C=[C]C + [CH2]N=C=O; 92.2
- C-C: C=[C]CN=C=O + methyl radical, [CH3]; 101.6
- C-H: [CH]=C(C)CN=C=O + hydrogen atom, [H]; 112.3

CC(=O)CCN=C=O

- C-C: [CH2]C(C)=O + [CH2]N=C=O; 79.0
- C-C: acetyl radical, C[C]=O + [CH2]CN=C=O; 85.2
- C-C: methyl radical, [CH3] + O=[C]CCN=C=O; 85.9
- C-N: [CH2]CC(C)=O + [N]=C=O; 92.3
- C-H: CC(=O)C[CH]N=C=O + hydrogen atom, [H]; 94.1
- C-H: CC(=O)[CH]CN=C=O + hydrogen atom, [H]; 94.5
- C-H: [CH2]C(=O)CCN=C=O + hydrogen atom, [H]; 96.4